Geometry of CNc1ccc(S(=O)(=O)CS(C)(=O)=O)s1, C7H11NO4S3, computed (isolated molecules, Å, at the energy minimum)

26
CNc1ccc(S(=O)(=O)CS(C)(=O)=O)s1
H -0.50 -3.55 2.80
H 0.82 -1.33 4.20
N -0.10 -2.63 2.86
S -0.87 1.66 -0.40
S 1.38 1.21 -2.43
H -1.29 -1.17 -1.36
H -0.92 -3.24 0.24
H -0.59 1.77 -3.58
S -0.35 -0.10 1.96
O -1.71 1.61 -1.56
H 0.30 -2.87 4.88
C 0.46 1.95 -3.74
H -0.90 -1.60 4.54
H 0.81 1.45 -4.64
C -0.81 -2.20 0.53
O 2.75 1.61 -2.56
O 1.04 -0.18 -2.36
C 0.02 -2.07 4.19
O -1.11 2.61 0.65
C 0.79 2.03 -0.96
C -0.81 0.10 0.31
C -1.02 -1.11 -0.32
H 1.49 1.76 -0.17
H 0.82 3.10 -1.12
C -0.42 -1.82 1.80
H 0.70 3.01 -3.78

Rotational constants (GHz): 0.858, 0.269, 0.244